Computed bond dissociation enthalpies (gas phase, 298.15 K, from a machine-learned potential, ±2 kJ/mol)

**O=C1CC(CO)CCN1Br**

bond: radicals formed, bond dissociation enthalpy (kJ/mol)
Br-N: O=C1CC(CO)CC[N]1 + [Br], 225
C-C: O=C1C[CH]CCN1Br + [CH2]O, 361
C-H: O=C1CC(CO)C[CH]N1Br + [H], 389
C-H: O=C1[CH]C(CO)CCN1Br + [H], 395
C-O: [CH2]C1CCN(Br)C(=O)C1 + [OH], 396
C-H: O=C1CC([CH]O)CCN1Br + [H], 397
C-H: O=C1C[C](CO)CCN1Br + [H], 411
C-H: O=C1CC(CO)[CH]CN1Br + [H], 422
O-H: [O]CC1CCN(Br)C(=O)C1 + [H], 441

**O=C1CC(CO)CCN1C(F)(F)F**

C-C: O=C1C[CH]CCN1C(F)(F)F + [CH2]O, 362
C-H: O=C1[CH]C(CO)CCN1C(F)(F)F + [H], 392
C-H: O=C1CC(CO)C[CH]N1C(F)(F)F + [H], 396
C-O: [CH2]C1CCN(C(F)(F)F)C(=O)C1 + [OH], 397
C-H: O=C1CC([CH]O)CCN1C(F)(F)F + [H], 398
C-N: O=C1CC(CO)CC[N]1 + F[C](F)F, 414
C-H: O=C1C[C](CO)CCN1C(F)(F)F + [H], 415
C-H: O=C1CC(CO)[CH]CN1C(F)(F)F + [H], 420
O-H: [O]CC1CCN(C(F)(F)F)C(=O)C1 + [H], 441
C-F: O=C1CC(CO)CCN1[C](F)F + [F], 520

**O=C1CC(CO)CCN1Cc1ccccc1**

C-N: O=C1CC(CO)CC[N]1 + [CH2]c1ccccc1, 342
C-C: O=C1C[CH]CCN1Cc1ccccc1 + [CH2]O, 361
C-H: O=C1CC(CO)CCN1[CH]c1ccccc1 + [H], 369
C-H: O=C1CC(CO)C[CH]N1Cc1ccccc1 + [H], 382
C-H: O=C1[CH]C(CO)CCN1Cc1ccccc1 + [H], 394
C-O: [CH2]C1CCN(Cc2ccccc2)C(=O)C1 + [OH], 397
C-H: O=C1CC([CH]O)CCN1Cc1ccccc1 + [H], 398
C-C: [CH2]N1CCC(CO)CC1=O + [c]1ccccc1, 406
C-H: O=C1C[C](CO)CCN1Cc1ccccc1 + [H], 410
C-H: O=C1CC(CO)[CH]CN1Cc1ccccc1 + [H], 418
O-H: [O]CC1CCN(Cc2ccccc2)C(=O)C1 + [H], 439
C-H: O=C1CC(CO)CCN1Cc1[c]cccc1 + [H], 470
C-H: O=C1CC(CO)CCN1Cc1c[c]ccc1 + [H], 470
C-H: O=C1CC(CO)CCN1Cc1cc[c]cc1 + [H], 472